Calculated acidities (gas phase, 298.15 K, from a machine-learned potential, ±2 kJ/mol)

NCC1CCCOC1Br

ion formed: atom; deprotonation enthalpy (kJ/mol)
[NH-]CC1CCCOC1Br: N; 1626.9

O=C(C=CCO)c1ccco1

O=C(C=CC[O-])c1ccco1: O; 1521.7

N#Cc1cnc(O)cn1

N#Cc1cnc([O-])cn1: O; 1350.9

C=C(CO)c1cn[nH]c1

C=C(CO)c1cn[n-]c1: N; 1443.4
C=C(C[O-])c1cn[nH]c1: O; 1539.0

COc1cc(Br)oc1O

COc1cc(Br)oc1[O-]: O; 1382.5

CSC(O)C(=O)OCC(C)(C)C

CS[C-](O)C(=O)OCC(C)(C)C: C; 1503.1

CC(C)(C)c1cc2cccc(C(C)(C)C)c2[nH]1

CC(C)(C)c1cc2cccc(C(C)(C)C)c2[n-]1: N; 1440.8